Bonds broken and formed, calculated (isolated molecules, 298.15 K, bond dissociation enthalpies in kJ/mol, ±3 kJ/mol)

O=C1NC(F)C1c1ccc([N+](=O)[O-])cc1 + ClCl (chlorine) → O=C1NC(F)C1(Cl)c1ccc([N+](=O)[O-])cc1 + Cl (hydrogen chloride): ΔH -104.7 kJ/mol
  broken: C-H in O=C1NC(F)C1c1ccc([N+](=O)[O-])cc1 366.0, Cl-Cl in ClCl (chlorine) 242.0
  formed: C-Cl in O=C1NC(F)C1(Cl)c1ccc([N+](=O)[O-])cc1 281.6, H-Cl in Cl (hydrogen chloride) 431.1